# Reaction energies (calculated, isolated molecules, 298.15 K, ±0.7 kcal/mol)

| reaction | ΔH (kcal/mol) | ΔG (kcal/mol) |
| --- | --- | --- |
| CSC(O)C=CNC(C)=O + C (methane) -> CC=CNC(C)=O + CSCO | 8.4 | 5.2 |
| CSC(O)C=CNC(C)=O + Cl (hydrogen chloride) -> CSC(O)CC(Cl)NC(C)=O | -10.9 | -0.5 |
| CSC(O)C=CNC(C)=O + Br (hydrogen bromide) -> CSC(O)C(Br)CNC(C)=O | -12.6 | -2.1 |
| CSC(O)C=CNC(C)=O -> CSC(=O)C=CNC(C)=O + [H][H] (hydrogen) | 1.4 | -7.3 |
| CSC(O)C=CNC(C)=O + O (water) -> CC(=O)O (acetic acid) + CSC(O)C=CN | 5.0 | 3.3 |
| CSC(O)C=CNC(C)=O + O (water) -> CSC(O)CC(O)NC(C)=O | -13.1 | -1.5 |
| CSC(O)C=CNC(C)=O + O (water) -> CSC(O)C(O)CNC(C)=O | -9.1 | 3.1 |
| CSC(O)C=CNC(C)=O + C (methane) -> CC (ethane) + CSC(O)C=CNC=O | 11.6 | 10.8 |
| CSC=CC(O)OC(F)(F)F + Br (hydrogen bromide) -> CSC(Br)CC(O)OC(F)(F)F | -18.0 | -6.2 |
| CSC=CC(O)OC(F)(F)F + C (methane) -> CC=CSC + OCOC(F)(F)F | 5.6 | 2.9 |
| CSC=CC(O)OC(F)(F)F + Br (hydrogen bromide) -> CSCC(Br)C(O)OC(F)(F)F | -17.4 | -5.8 |
| CSC=CC(O)OC(F)(F)F + O (water) -> CSCC(O)C(O)OC(F)(F)F | -13.2 | -1.0 |
| CSC=CC(O)OC(F)(F)F + [H][H] (hydrogen) -> CSCCC(O)OC(F)(F)F | -31.4 | -21.6 |
| CSC=CC(O)OC(F)(F)F + BrBr (bromine) -> CSC(Br)C(Br)C(O)OC(F)(F)F | -25.2 | -12.3 |
| CSC=CC(O)OC(F)(F)F + Cl (hydrogen chloride) -> CSC(Cl)CC(O)OC(F)(F)F | -16.2 | -4.5 |
| CSC=CC(O)OC(F)(F)F + C=CC=C (1,3-butadiene) -> CSC1CC=CCC1C(O)OC(F)(F)F | -41.9 | -25.7 |
| CSC=CC(O)c1ccc(C(F)(F)F)cc1 + O (water) -> CSCC(O)C(O)c1ccc(C(F)(F)F)cc1 | -13.3 | -1.4 |
| CSC=CC(O)c1ccc(C(F)(F)F)cc1 + Cl (hydrogen chloride) -> CSC(Cl)CC(O)c1ccc(C(F)(F)F)cc1 | -15.1 | -4.0 |
| CSC=CC(O)c1ccc(C(F)(F)F)cc1 -> CSC=CC(=O)c1ccc(C(F)(F)F)cc1 + [H][H] (hydrogen) | 10.9 | 2.0 |
| CSC=CC(O)c1ccc(C(F)(F)F)cc1 + O[N+](=O)[O-] (nitric acid) -> CSC=CC(O)c1ccc(C(F)(F)F)cc1[N+](=O)[O-] + O (water) | -26.2 | -23.8 |
| CSC=CC(O)c1ccc(C(F)(F)F)cc1 + ClCl (chlorine) -> CSC=CC(O)c1ccc(C(F)(F)F)c(Cl)c1 + Cl (hydrogen chloride) | -26.3 | -25.4 |
| CSC=CC(O)c1ccc(C(F)(F)F)cc1 + OO (hydrogen peroxide) -> CS(=O)C=CC(O)c1ccc(C(F)(F)F)cc1 + O (water) | -49.1 | -46.7 |
| CSC=CC(O)c1ccc(C(F)(F)F)cc1 + O (water) -> CSC(O)CC(O)c1ccc(C(F)(F)F)cc1 | -12.0 | 0.3 |
| CSC=CC(O)c1ccc(C(F)(F)F)cc1 + Br (hydrogen bromide) -> CSCC(Br)C(O)c1ccc(C(F)(F)F)cc1 | -17.3 | -5.5 |